# Enthalpies of homolysis, computed (isolated molecules, 298.15 K, machine-learned potential, ±0.5 kcal/mol)

## NCC(=O)C=CC(=O)O

bond	radicals formed	enthalpy of homolysis (kcal/mol)
C-C	[CH2]N + O=[C]C=CC(=O)O	67.1
C-H	N[CH]C(=O)C=CC(=O)O + hydrogen atom ([H])	72.5
C-N	amino radical ([NH2]) + [CH2]C(=O)C=CC(=O)O	79.7
C-C	NC[C]=O + [CH]=CC(=O)O	95.2
N-H	[NH]CC(=O)C=CC(=O)O + hydrogen atom ([H])	100.7
C-C	[CH]=CC(=O)CN + O=[C]O	102.4
C-H	NCC(=O)[C]=CC(=O)O + hydrogen atom ([H])	109.1
C-O	NCC(=O)C=C[C]=O + hydroxyl radical ([OH])	109.6
O-H	NCC(=O)C=CC([O])=O + hydrogen atom ([H])	110.4
C-H	NCC(=O)C=[C]C(=O)O + hydrogen atom ([H])	112.2

## COC(=O)c1cccc(C(C)C)c1

bond	radicals formed	enthalpy of homolysis (kcal/mol)
C-C	C[CH]c1cccc(C(=O)OC)c1 + methyl radical ([CH3])	76.8
C-H	COC(=O)c1cccc([C](C)C)c1 + hydrogen atom ([H])	86.9
C-O	methyl radical ([CH3]) + CC(C)c1cccc(C([O])=O)c1	87.3
C-H	[CH2]OC(=O)c1cccc(C(C)C)c1 + hydrogen atom ([H])	99.1
C-O	methoxy radical (C[O]) + CC(C)c1cccc([C]=O)c1	100.5
C-C	COC(=O)c1c[c]ccc1 + isopropyl radical (C[CH]C)	101.2
C-H	[CH2]C(C)c1cccc(C(=O)OC)c1 + hydrogen atom ([H])	101.6
C-C	CO[C]=O + CC(C)c1c[c]ccc1	107.8
C-H	COC(=O)c1cc[c]c(C(C)C)c1 + hydrogen atom ([H])	112.1
C-H	COC(=O)c1c[c]cc(C(C)C)c1 + hydrogen atom ([H])	112.7
C-H	COC(=O)c1[c]c(C(C)C)ccc1 + hydrogen atom ([H])	113.0
C-H	COC(=O)c1[c]ccc(C(C)C)c1 + hydrogen atom ([H])	113.9